Reaction thermochemistry (computed, gas phase, 298.15 K, from a machine-learned potential, ±0.8 kcal/mol)

reaction	type	reaction enthalpy (kcal/mol)	ΔG (kcal/mol)
CN(C)c1cc(C=O)nc(C(F)(F)F)n1 + hydrogen ([H][H]) -> CN(C)c1cc(CO)nc(C(F)(F)F)n1	hydrogenation of the C=O bond	-18.6	-10.0
CN(C)c1cc(C=O)nc(C(F)(F)F)n1 + methane (C) -> formaldehyde (C=O) + Cc1cc(N(C)C)nc(C(F)(F)F)n1	exchange of groups with methane	8.4	6.9
CN(C)c1cc(C=O)nc(C(F)(F)F)n1 + hydroxylamine (NO) -> CN(C)c1cc(C=NO)nc(C(F)(F)F)n1 + water (O)	oxime formation	-14.2	-12.8
CN(C)c1cc(C=O)nc(C(F)(F)F)n1 + hydrogen peroxide (OO) -> CN(C)c1cc(C(=O)O)nc(C(F)(F)F)n1 + water (O)	oxidation of the C(=O)-H group with hydrogen peroxide	-88.3	-86.7
CN(C)c1cc(C=O)nc(C(F)(F)F)n1 + chlorine (ClCl) -> CN(CCl)c1cc(C=O)nc(C(F)(F)F)n1 + hydrogen chloride (Cl)	chlorination of a saturated carbon	-30.2	-28.4
CN(C)c1cc(C=O)nc(C(F)(F)F)n1 + nitric acid (O[N+](=O)[O-]) -> CN(C)c1nc(C(F)(F)F)nc(C=O)c1[N+](=O)[O-] + water (O)	nitration of the aromatic ring with nitric acid	-15.6	-13.4
CN(C)c1cc(C=O)nc(C(F)(F)F)n1 + methanol (CO) -> COC(O)c1cc(N(C)C)nc(C(F)(F)F)n1	addition of methanol to the carbonyl group	-12.0	1.0
CN(C)c1cc(C=O)nc(C(F)(F)F)n1 + water (O) -> CN(C)c1cc(C(O)O)nc(C(F)(F)F)n1	hydration of the carbonyl group	-7.0	4.4
CN(C)c1cc(CO)nc(N(C)C)n1 -> CN(C)c1cc(C=O)nc(N(C)C)n1 + hydrogen ([H][H])	loss of hydrogen from the alcohol	18.3	9.4
CN(C)c1cc(CO)nc(N(C)C)n1 + chlorine (ClCl) -> CN(C)c1cc(C(O)Cl)nc(N(C)C)n1 + hydrogen chloride (Cl)	chlorination of a saturated carbon	-33.7	-33.0
CN(C)c1cc(CO)nc(N(C)C)n1 + chlorine (ClCl) -> CN(C)c1cc(CO)nc(N(C)CCl)n1 + hydrogen chloride (Cl)	chlorination of a saturated carbon	-32.6	-31.3
CN(C)c1cc(CO)nc(N(C)C)n1 + nitric acid (O[N+](=O)[O-]) -> CN(C)c1nc(CO)c([N+](=O)[O-])c(N(C)C)n1 + water (O)	nitration of the aromatic ring with nitric acid	-24.5	-21.6
CN(C)c1cc(CO)nc(N(C)C)n1 + chlorine (ClCl) -> CN(C)c1nc(CO)c(Cl)c(N(C)C)n1 + hydrogen chloride (Cl)	chlorination of the aromatic ring	-23.7	-22.4
CN(C)c1cc(CO)nc(N(C)C)n1 + methane (C) -> methanol (CO) + Cc1cc(N(C)C)nc(N(C)C)n1	exchange of groups with methane	6.6	4.2
CN(C)c1cc(Cc2ccccc2)nc(F)n1 + nitric acid (O[N+](=O)[O-]) -> CN(C)c1nc(F)nc(Cc2ccccc2)c1[N+](=O)[O-] + water (O)	nitration of the aromatic ring with nitric acid	-21.1	-18.2
CN(C)c1cc(Cc2ccccc2)nc(F)n1 + chlorine (ClCl) -> CN(CCl)c1cc(Cc2ccccc2)nc(F)n1 + hydrogen chloride (Cl)	chlorination of a saturated carbon	-31.3	-29.6
CN(C)c1cc(Cc2ccccc2)nc(F)n1 + methane (C) -> Cc1cc(N(C)C)nc(F)n1 + toluene (Cc1ccccc1)	exchange of groups with methane	3.2	-0.6
CN(C)c1cc(Cc2ccccc2)nc(F)n1 + chlorine (ClCl) -> CN(C)c1cc(Cc2cccc(Cl)c2)nc(F)n1 + hydrogen chloride (Cl)	chlorination of the aromatic ring	-28.9	-28.0
CN(C)c1cc(Cc2ccccc2)nc(F)n1 + chlorine (ClCl) -> CN(C)c1cc(C(Cl)c2ccccc2)nc(F)n1 + hydrogen chloride (Cl)	chlorination of a saturated carbon	-26.8	-26.0
CN(C)c1cc(Cc2ccccc2)nc(F)n1 + nitric acid (O[N+](=O)[O-]) -> CN(C)c1cc(Cc2cccc([N+](=O)[O-])c2)nc(F)n1 + water (O)	nitration of the aromatic ring with nitric acid	-30.5	-28.7
CN(C)c1cc(Cc2ccccc2)nc(F)n1 + chlorine (ClCl) -> CN(C)c1cc(Cc2ccccc2Cl)nc(F)n1 + hydrogen chloride (Cl)	chlorination of the aromatic ring	-29.6	-28.6
CN(C)c1cc(O)nc(C=O)n1 + methylamine (CN) -> CN=Cc1nc(O)cc(N(C)C)n1 + water (O)	imine formation with methylamine	-6.1	-4.6
CN(C)c1cc(O)nc(C=O)n1 + hydrogen ([H][H]) -> CN(C)c1cc(O)nc(CO)n1	hydrogenation of the C=O bond	-22.0	-13.3
CN(C)c1cc(O)nc(C=O)n1 + water (O) -> CN(C)c1cc(O)nc(C(O)O)n1	hydration of the carbonyl group	-8.7	2.8
CN(C)c1cc(O)nc(C=O)n1 + hydrogen peroxide (OO) -> CN(C)c1cc(O)nc(C(=O)O)n1 + water (O)	oxidation of the C(=O)-H group with hydrogen peroxide	-87.0	-85.3
CN(C)c1cc(O)nc(C=O)n1 + methanol (CO) -> COC(O)c1nc(O)cc(N(C)C)n1	addition of methanol to the carbonyl group	-13.8	-0.8
CN(C)c1cc(O)nc(C=O)n1 + methane (C) -> formaldehyde (C=O) + Cc1nc(O)cc(N(C)C)n1	exchange of groups with methane	6.4	4.7
CN(C)c1cc(O)nc(C=O)n1 + nitric acid (O[N+](=O)[O-]) -> CN(C)c1nc(C=O)nc(O)c1[N+](=O)[O-] + water (O)	nitration of the aromatic ring with nitric acid	-18.8	-16.6
CN(C)c1cc(O)nc(C=O)n1 + chlorine (ClCl) -> CN(CCl)c1cc(O)nc(C=O)n1 + hydrogen chloride (Cl)	chlorination of a saturated carbon	-31.3	-29.7
CN(C)c1nc(C(N)=O)cc([N+](=O)[O-])n1 + chlorine (ClCl) -> CN(C)c1nc(C(N)=O)c(Cl)c([N+](=O)[O-])n1 + hydrogen chloride (Cl)	chlorination of the aromatic ring	-17.7	-17.3
CN(C)c1nc(C(N)=O)cc([N+](=O)[O-])n1 + chlorine (ClCl) -> CN(CCl)c1nc(C(N)=O)cc([N+](=O)[O-])n1 + hydrogen chloride (Cl)	chlorination of a saturated carbon	-30.8	-29.2
CN(C)c1nc(C(N)=O)cc([N+](=O)[O-])n1 + water (O) -> CN(C)c1nc(C(=O)O)cc([N+](=O)[O-])n1 + ammonia (N)	hydrolysis of the C(=O)-N bond	4.6	4.8
CN(C)c1nc(C(N)=O)cc([N+](=O)[O-])n1 + nitric acid (O[N+](=O)[O-]) -> CN(C)c1nc(C(N)=O)c([N+](=O)[O-])c([N+](=O)[O-])n1 + water (O)	nitration of the aromatic ring with nitric acid	-13.8	-12.3
CN(C)c1nc(C(N)=O)cc([N+](=O)[O-])n1 + methane (C) -> Cc1cc([N+](=O)[O-])nc(N(C)C)n1 + formamide (NC=O)	exchange of groups with methane	7.2	4.0
CN(C)c1nc(C(N)=O)cc([N+](=O)[O-])n1 + 3 hydrogen ([H][H]) -> CN(C)c1nc(N)cc(C(N)=O)n1 + 2 water (O)	reduction of the nitro group with hydrogen	-122.4	-119.0
CN(C)c1nc(C=O)cc(C(N)=O)n1 + water (O) -> CN(C)c1nc(C=O)cc(C(=O)O)n1 + ammonia (N)	hydrolysis of the C(=O)-N bond	4.0	4.3
CN(C)c1nc(C=O)cc(C(N)=O)n1 + chlorine (ClCl) -> CN(CCl)c1nc(C=O)cc(C(N)=O)n1 + hydrogen chloride (Cl)	chlorination of a saturated carbon	-31.4	-29.9
CN(C)c1nc(C=O)cc(C(N)=O)n1 + hydrogen cyanide (C#N) -> CN(C)c1nc(C(N)=O)cc(C(O)C#N)n1	addition of hydrogen cyanide to the carbonyl group	-13.6	-2.2
CN(C)c1nc(C=O)cc(C(N)=O)n1 + hydrogen ([H][H]) -> CN(C)c1nc(CO)cc(C(N)=O)n1	hydrogenation of the C=O bond	-20.1	-11.3
CN(C)c1nc(C=O)cc(C(N)=O)n1 + methane (C) -> Cc1cc(C=O)nc(N(C)C)n1 + formamide (NC=O)	exchange of groups with methane	7.8	4.7
CN(C)c1nc(C=O)cc(C(N)=O)n1 + hydroxylamine (NO) -> CN(C)c1nc(C=NO)cc(C(N)=O)n1 + water (O)	oxime formation	-15.0	-13.4
CN(C)c1nc(C=O)cc(C(N)=O)n1 + water (O) -> CN(C)c1nc(C(N)=O)cc(C(O)O)n1	hydration of the carbonyl group	-7.4	4.2
CN(C)c1nc(C=O)cc(C(N)=O)n1 + hydrogen peroxide (OO) -> CN(C)c1nc(C(N)=O)cc(C(=O)O)n1 + water (O)	oxidation of the C(=O)-H group with hydrogen peroxide	-87.4	-85.6